Bonds broken and formed, computed (gas phase, 298.15 K, bond dissociation enthalpies in kcal/mol, from a machine-learned potential, ±0.6 kcal/mol):

COc1ccc(CC(=O)OO[N+](=O)[O-])cc1 + [H][H] (hydrogen) → CC(=O)OO[N+](=O)[O-] (peroxyacetyl nitrate) + COc1ccccc1 (anisole); broken C-C in COc1ccc(CC(=O)OO[N+](=O)[O-])cc1 100.0, H-H in [H][H] (hydrogen) 104.1; formed C-H in CC(=O)OO[N+](=O)[O-] (peroxyacetyl nitrate) 99.1, C-H in COc1ccccc1 (anisole) 113.7; ΔH 204.1 - 212.8 = -8.7 kcal/mol

O=C(NC(O)Cl)c1ccccc1 + C (methane) → Cc1ccccc1 (toluene) + O=CNC(O)Cl; broken C-C in O=C(NC(O)Cl)c1ccccc1 103.7, C-H in C (methane) 104.7; formed C-C in Cc1ccccc1 (toluene) 103.0, C-H in O=CNC(O)Cl 95.7; ΔH 208.4 - 198.7 = 9.7 kcal/mol